**Computed reaction energies (isolated molecules, 298.15 K, from a machine-learned potential, ±4 kJ/mol)**

reaction: ΔH (kJ/mol) | Gibbs energy of reaction (kJ/mol)
OB(O)C1CCCc2ccncc21 + O[N+](=O)[O-] -> O=[N+]([O-])c1cncc2c1CCCC2B(O)O + O: -111.5 | -104.7